Calculated positions (Å) and forces (meV/Å, ±9), distorted molecules. Atoms in the order of the SMILES, hydrogens last

CC(=O)[C@@H]1CC[C@H]1c1ccc(N)cc1:

Energy above the relaxed shape: 6720 meV

C1: at (-0.301, 0.493, -2.902); force (7107, 6398, -2280)
C2: at (-1.481, 0.858, -2.349); force (-5206, -1014, 4728)
O3: at (-2.316, 1.634, -2.718); force (-193, 1059, -1073)
C4: at (-1.799, 0.087, -0.971); force (6746, -1375, -5566)
C5: at (-3.039, 0.192, -0.489); force (-10453, 247, 5733)
C6: at (-2.464, 0.117, 1.163); force (-276, 16129, -6931)
C7: at (-1.100, 0.709, 0.211); force (-721, -3037, 1140)
C8: at (0.232, 0.115, 0.541); force (-2058, -356, 1006)
C9: at (0.495, -1.254, 0.908); force (-2021, 904, -1022)
C10: at (1.729, -1.627, 1.365); force (-5555, -5184, -1796)
C11: at (2.676, -0.734, 1.398); force (7146, -5985, 3388)
N12: at (4.011, -1.296, 1.800); force (-1326, -1060, -14)
C13: at (2.513, 0.496, 1.226); force (-2549, 8037, -2426)
C14: at (1.170, 1.013, 0.773); force (6129, 2153, 1161)
H15: at (0.603, 0.669, -2.207); force (-1508, -850, -738)
H16: at (-0.207, -0.308, -3.462); force (62, -4657, -1812)
H17: at (-0.035, 1.287, -3.786); force (-679, -1309, 1901)
H18: at (-1.423, -0.986, -1.210); force (-588, 1464, 842)
H19: at (-3.905, -0.562, -0.505); force (1726, 238, -830)
H20: at (-3.714, 1.117, -0.710); force (2026, -936, 435)
H21: at (-2.730, 1.088, 1.758); force (15, -2857, -337)
H22: at (-2.361, -0.747, 1.372); force (1260, -10808, 3642)
H23: at (-1.086, 1.793, 0.094); force (-93, -103, 500)
H24: at (-0.358, -1.950, 0.756); force (944, 257, 288)
H25: at (1.794, -2.745, 1.383); force (770, 1194, 675)
H26: at (4.510, -0.571, 2.294); force (253, -527, 331)
H27: at (3.982, -2.275, 2.305); force (-118, 3157, -1191)
H28: at (3.419, 1.089, 1.233); force (-342, 678, 177)
H29: at (1.145, 2.146, 0.631); force (-497, -1856, 69)

N#C[C@@](O)(CCO)CC1CCC1:

Energy above the relaxed shape: 3008 meV

N1: at (2.771, 0.994, 0.706); force (-5683, -3255, -2867)
C2: at (1.796, 0.400, 0.221); force (8387, 4749, 4225)
C3: at (0.813, -0.456, -0.246); force (-2863, -2482, -1248)
O4: at (0.436, 0.012, -1.559); force (-6696, 4129, 7764)
C5: at (1.253, -1.977, -0.263); force (752, 3078, -3622)
C6: at (2.587, -2.118, -1.010); force (-6083, -4264, -3352)
O7: at (2.322, -1.621, -2.359); force (3210, -797, -937)
C8: at (-0.426, -0.390, 0.666); force (3187, 1129, 2770)
C9: at (-0.945, 0.971, 0.821); force (-331, 4167, 373)
C10: at (-1.750, 1.652, -0.330); force (-1669, -1083, 1534)
C11: at (-2.723, 2.311, 0.741); force (4063, -1975, -34)
C12: at (-2.177, 1.242, 1.685); force (-830, -1643, 3120)
H13: at (0.933, -0.348, -2.121); force (6445, -4542, -7019)
H14: at (1.423, -2.327, 0.663); force (109, -1093, 3434)
H15: at (0.422, -2.461, -0.760); force (158, -443, -115)
H16: at (2.855, -3.196, -0.941); force (-115, 419, -739)
H17: at (3.313, -1.642, -0.630); force (5070, 3912, 3071)
H18: at (3.217, -1.615, -2.882); force (-2644, -19, 1557)
H19: at (-1.139, -1.058, 0.361); force (-1841, -1611, -1021)
H20: at (-0.098, -0.708, 1.732); force (-308, 163, -1628)
H21: at (-0.215, 1.806, 1.194); force (-484, -1956, -779)
H22: at (-2.331, 0.834, -0.798); force (528, 761, -594)
H23: at (-1.246, 2.364, -0.906); force (644, 392, -1526)
H24: at (-2.306, 3.234, 1.055); force (-246, 1128, 76)
H25: at (-3.714, 2.248, 0.553); force (-3020, 436, -588)
H26: at (-1.996, 1.581, 2.782); force (-237, -714, -1695)
H27: at (-2.802, 0.280, 1.747); force (497, 1413, -161)

CC(C)/C=C\C(=O)OCB(O)O:

Energy above the relaxed shape: 11577 meV

C1: at (1.495, -2.455, -1.697); force (-866, -5418, -12203)
C2: at (0.782, -1.768, -0.885); force (-2451, 5228, 9406)
C3: at (0.755, -2.422, 0.507); force (-12892, -810, -2167)
C4: at (-0.517, -1.530, -1.171); force (-12713, 3330, -2884)
C5: at (-1.500, -0.374, -1.136); force (9463, -919, 2985)
C6: at (-1.146, 0.997, -0.517); force (6238, -6832, 82)
O7: at (-1.760, 1.948, -0.649); force (-3674, 4831, -488)
O8: at (0.232, 1.075, 0.216); force (-5718, -2859, -2260)
C9: at (0.227, 2.315, 0.813); force (9692, 132, -1438)
B10: at (-0.694, 3.013, 1.733); force (24913, -2456, 6195)
O11: at (-1.768, 3.125, 1.592); force (-24801, 3266, -3743)
O12: at (0.207, 3.419, 2.930); force (-7703, 1261, 32)
H13: at (1.375, -1.948, -2.824); force (896, -1200, 2524)
H14: at (2.455, -2.599, -1.485); force (3762, -1088, 806)
H15: at (0.784, -3.351, -1.856); force (2183, -16, -164)
H16: at (1.122, -0.805, -0.752); force (1558, 2337, 859)
H17: at (-0.020, -3.438, 0.528); force (2933, 2256, -399)
H18: at (0.150, -1.845, 1.246); force (524, 205, -731)
H19: at (1.588, -2.468, 0.858); force (9802, -1607, 3955)
H20: at (-1.295, -2.305, -1.565); force (2227, 219, 479)
H21: at (-2.467, -0.392, -1.350); force (-3896, -883, -1235)
H22: at (0.632, 2.943, -0.027); force (-726, 617, 769)
H23: at (1.405, 2.148, 1.377); force (-3408, 939, -997)
H24: at (-2.059, 2.863, 0.658); force (80, 325, 1538)
H25: at (-0.769, 3.764, 3.422); force (4579, -857, -919)

C=C(C)C/N=C/C1CCC1:

Energy above the relaxed shape: 7744 meV

C1: at (-3.010, -1.158, 1.262); force (-176, -2887, 173)
C2: at (-2.214, -0.121, 0.961); force (-1716, 2118, 2813)
C3: at (-2.770, 1.296, 0.505); force (-85, -5566, -1901)
C4: at (-1.000, 0.017, 1.779); force (1788, -2091, 1170)
N5: at (0.093, 0.315, 0.866); force (-24210, 17581, 6123)
C6: at (0.915, -0.281, 0.673); force (25858, -22026, -5283)
C7: at (2.024, -0.260, -0.366); force (-2475, 2850, -2757)
C8: at (2.019, -1.106, -1.809); force (-5468, 8166, 2353)
C9: at (2.535, 0.266, -2.363); force (-6627, -464, -4202)
C10: at (2.018, 1.192, -1.345); force (-1658, -1628, 4410)
H11: at (-4.028, -1.020, 0.957); force (-555, -532, -253)
H12: at (-2.766, -2.314, 1.743); force (-254, 3879, -1330)
H13: at (-3.782, 1.197, 0.219); force (-1255, 68, 107)
H14: at (-2.266, 1.446, -0.391); force (1137, 1098, -1468)
H15: at (-2.589, 1.969, 1.216); force (675, 2716, 2605)
H16: at (-0.897, 0.773, 2.567); force (-1074, 283, -440)
H17: at (-0.955, -1.005, 2.450); force (946, 1831, -1878)
H18: at (1.075, -1.469, 1.291); force (-328, 2138, -897)
H19: at (2.990, -0.363, -0.037); force (2055, -212, 1526)
H20: at (0.913, -1.132, -2.009); force (1392, -1260, -342)
H21: at (2.676, -1.802, -1.742); force (3319, -5208, -235)
H22: at (1.979, 0.507, -3.408); force (1613, -613, 1804)
H23: at (3.489, 0.214, -2.546); force (5287, 218, -700)
H24: at (2.658, 1.926, -0.791); force (-755, -291, -1151)
H25: at (0.866, 1.448, -1.381); force (2567, -167, -247)

C#CC/C=C/C(=O)Cc1ccc(C(F)(F)F)cc1:

Energy above the relaxed shape: 7835 meV

C1: at (1.432, 1.399, -3.745); force (-25227, 4907, -19176)
C2: at (2.238, 1.301, -3.105); force (24213, -5783, 18676)
C3: at (3.362, 0.776, -2.215); force (-2537, 6253, 1607)
C4: at (3.009, 0.993, -0.711); force (2324, -1965, -604)
C5: at (1.793, 1.332, -0.237); force (6161, -3032, 3747)
C6: at (1.650, 1.001, 1.212); force (6228, 3412, 3407)
O7: at (2.669, 0.829, 2.122); force (-4931, -166, -4849)
C8: at (0.433, 1.569, 1.666); force (-7680, -676, 5501)
C9: at (-0.724, 0.389, 1.307); force (1968, 2383, -341)
C10: at (-0.532, -0.893, 1.760); force (-97, -334, 1260)
C11: at (-1.387, -1.932, 1.430); force (-367, 5957, -960)
C12: at (-2.513, -1.559, 0.719); force (388, -2706, -3180)
C13: at (-3.277, -2.765, 0.217); force (-2976, 1642, -757)
F14: at (-4.555, -2.323, -0.162); force (1284, -387, -391)
F15: at (-2.778, -3.440, -0.866); force (-319, 758, 1750)
F16: at (-3.556, -3.569, 1.217); force (732, -1354, 175)
C17: at (-2.636, -0.375, 0.018); force (3785, 1280, 3858)
C18: at (-1.722, 0.674, 0.406); force (-661, -6506, 1269)
H19: at (0.512, 1.724, -4.342); force (2158, -1032, 1162)
H20: at (4.174, 1.481, -2.345); force (539, -33, -292)
H21: at (3.744, -0.146, -2.324); force (695, -3358, -934)
H22: at (3.927, 0.595, -0.007); force (-2677, 1472, -1392)
H23: at (0.996, 1.246, -0.789); force (-4265, 446, -3077)
H24: at (0.259, 1.706, 2.929); force (1185, -744, -3363)
H25: at (-0.165, 2.516, 1.374); force (2116, -1254, -638)
H26: at (0.113, -0.996, 2.607); force (928, -398, -72)
H27: at (-1.285, -2.788, 1.883); force (389, -4650, 2017)
H28: at (-3.383, -0.109, -0.595); force (-2712, 327, -2163)
H29: at (-1.908, 1.539, 0.031); force (-644, 5543, -2241)

CSc1cccc(-c2ccco2)c1:

Energy above the relaxed shape: 11396 meV

C1: at (-3.757, -0.272, -0.725); force (17023, 284, 393)
S2: at (-2.774, -0.066, -2.235); force (1194, 1517, -1169)
C3: at (-0.868, 0.230, -1.751); force (-7633, -2117, -2639)
C4: at (-0.029, 0.484, -2.746); force (-3261, 2180, -4709)
C5: at (1.243, 0.821, -2.400); force (-275, 22, -6751)
C6: at (1.689, 0.492, -1.245); force (-1606, 8, 5084)
C7: at (0.641, 0.280, -0.336); force (4546, -2395, 8441)
C8: at (1.114, -0.030, 1.402); force (140, 505, -6761)
C9: at (2.515, -0.076, 1.649); force (-19153, -3590, 11991)
C10: at (2.165, -0.304, 3.175); force (7132, 194, -1821)
C11: at (0.979, -0.468, 3.519); force (-8098, -579, -2037)
O12: at (0.050, -0.366, 2.303); force (5901, 1683, -2051)
C13: at (-0.627, -0.043, -0.483); force (-1352, 877, 1154)
H14: at (-3.527, 0.287, 0.073); force (122, 2311, 2553)
H15: at (-4.487, -0.690, -0.867); force (-14813, -6405, -3021)
H16: at (-3.186, -1.441, -0.519); force (-1246, 2952, 660)
H17: at (-0.593, 0.746, -3.854); force (2123, -848, 3186)
H18: at (1.767, 1.096, -3.281); force (1387, 546, -161)
H19: at (2.602, 0.716, -0.856); force (2524, 340, 705)
H20: at (3.248, 0.110, 1.226); force (12011, 3097, -6992)
H21: at (2.854, -0.496, 3.931); force (1614, 82, 1015)
H22: at (0.094, -0.664, 4.051); force (709, -464, 2932)
H23: at (-1.435, -0.179, 0.243); force (1012, -199, 0)

OC[C@@H]1CC[C@@H](F)C1:

Energy above the relaxed shape: 160 meV

O1: at (0.479, -2.270, -0.609); force (-14, 24, 3)
C2: at (0.578, -1.159, -1.495); force (24, 15, 30)
C3: at (0.193, 0.095, -0.740); force (-10, -38, 1)
C4: at (1.102, 0.394, 0.475); force (-19, -54, 57)
C5: at (0.165, 0.900, 1.593); force (-200, -1661, 1654)
C6: at (-1.182, 1.106, 0.924); force (-70, -98, 69)
F7: at (-1.190, 2.368, 0.313); force (33, 9, 13)
C8: at (-1.224, 0.054, -0.159); force (24, 14, -21)
H9: at (0.720, -3.062, -1.089); force (12, -15, -8)
H10: at (1.601, -1.062, -1.871); force (-4, -7, 1)
H11: at (-0.089, -1.295, -2.351); force (-15, -3, -13)
H12: at (0.253, 0.926, -1.444); force (-3, 6, -5)
H13: at (1.617, -0.512, 0.788); force (3, 18, -16)
H14: at (1.856, 1.135, 0.218); force (-4, 9, 17)
H15: at (0.043, 0.070, 2.452); force (240, 1830, -1869)
H16: at (0.504, 1.819, 2.064); force (3, -49, 84)
H17: at (-2.028, 1.089, 1.608); force (12, 6, -2)
H18: at (-2.003, 0.248, -0.895); force (-6, 11, -3)
H19: at (-1.407, -0.918, 0.300); force (-5, -14, 8)